Enthalpies of isomers, computed (isolated molecules, 298.15 K)

C16H19N5OSi (±0.04 eV)

| isomer | enthalpy above the lowest of these (eV) |
| --- | --- |
| C#Cc1ccc(C/C(=N\O)c2cnnnc2)cc1[Si](C)(C)CN | 2.203 |
| C[Si](C)(C)/C=C(\OCc1[nH]nc2ccccc12)c1ccnnn1 | 0.000 |

C18H25NO2S (±0.014 eV)

| isomer | enthalpy above the lowest of these (eV) |
| --- | --- |
| COC(=O)c1cc(C[C@@H]2CC[C@@H]3CCC[C@H]3N2)ccc1SC | 0.127 |
| COC(=O)c1cc(C[C@@H]2CC[C@@H]3CCC[C@@H]3N2)ccc1SC | 0.083 |
| COC(=O)c1cc(C[C@@H]2CC[C@H]3CCC[C@@H]3N2)ccc1SC | 0.004 |
| COC(=O)c1cc(C[C@@H]2CC[C@H]3CCC[C@H]3N2)ccc1SC | 0.000 |

C10H11FS (±0.01 eV)

| isomer | enthalpy above the lowest of these (eV) |
| --- | --- |
| Fc1ccc([C@@H]2CC[C@@H]2S)cc1 | 0.047 |
| Fc1ccc([C@@H]2CC[C@H]2S)cc1 | 0.000 |

C17H22N2OS2 (±0.014 eV)

| isomer | enthalpy above the lowest of these (eV) |
| --- | --- |
| CC(C)[C@@H]1C[C@H](COc2c3c(cc4ncsc24)NCCC3)S1 | 0.008 |
| CC(C)[C@@H]1C[C@@H](COc2c3c(cc4ncsc24)NCCC3)S1 | 0.000 |

C5H11N3O (±0.008 eV)

| isomer | enthalpy above the lowest of these (eV) |
| --- | --- |
| CC(=O)N/C=N\CCN | 0.055 |
| CC(=O)N/C=N/CCN | 0.000 |

C13H20N6O4 (±0.014 eV)

| isomer | enthalpy above the lowest of these (eV) |
| --- | --- |
| CC(=O)N[C@@]1(/C=N\c2cnon2)[C@H](NCO)CCCN1C(C)=O | 0.250 |
| CC(=O)N[C@@]1(/C=N\c2cnon2)[C@@H](NCO)CCCN1C(C)=O | 0.179 |
| CC(=O)N[C@@]1(/C=N/c2cnon2)[C@@H](NCO)CCCN1C(C)=O | 0.064 |
| CC(=O)N[C@@]1(/C=N/c2cnon2)[C@H](NCO)CCCN1C(C)=O | 0.000 |

C10H19NO (±0.02 eV)

| isomer | enthalpy above the lowest of these (eV) |
| --- | --- |
| C1CC[C@@H]2CNCCC[C@H]2OC1 | 0.445 |
| CO[C@@H]1CC[C@@H]2CCCN[C@H]2C1 | 0.000 |

C4H8O3S (±0.008 eV)

| isomer | enthalpy above the lowest of these (eV) |
| --- | --- |
| C[C@@H](C(=O)O)[S@@](C)=O | 0.018 |
| C[C@@H](C(=O)O)[S@](C)=O | 0.000 |